Distorted molecules, calculated forces (eV/Å, ±0.009) and positions (Å). Atoms in the order of the SMILES, hydrogens last

COC(=O)/C=C(\C)NC(C)=O

Energy above the relaxed shape: 2.602 eV

| atom | Fx (eV/Å) | Fy (eV/Å) | Fz (eV/Å) | x (Å) | y (Å) | z (Å) |
| --- | --- | --- | --- | --- | --- | --- |
| C1 | -0.011 | 0.005 | 0.000 | -3.415 | -1.853 | -1.687 |
| O2 | -0.066 | -0.023 | -0.029 | -2.174 | -1.738 | -0.992 |
| C3 | 0.074 | -0.196 | 0.059 | -1.690 | -0.481 | -0.923 |
| O4 | -0.014 | 0.061 | -0.007 | -2.267 | 0.464 | -1.417 |
| C5 | -1.717 | -0.180 | -0.938 | -0.421 | -0.469 | -0.193 |
| C6 | -3.728 | -2.296 | -1.980 | 0.225 | 0.679 | 0.088 |
| C7 | 0.495 | 0.026 | 0.222 | -0.263 | 2.049 | -0.289 |
| N8 | 5.048 | 13.216 | 2.322 | 1.332 | 0.436 | 0.720 |
| C9 | 0.817 | -3.984 | 0.577 | 2.215 | -0.335 | 1.232 |
| C10 | -0.308 | 0.489 | -0.161 | 3.501 | 0.112 | 1.885 |
| O11 | 0.978 | -2.846 | 0.646 | 1.914 | -1.501 | 1.109 |
| H12 | 0.005 | -0.009 | -0.004 | -4.176 | -1.237 | -1.214 |
| H13 | 0.002 | -0.007 | -0.004 | -3.684 | -2.902 | -1.633 |
| H14 | 0.000 | -0.001 | 0.002 | -3.303 | -1.539 | -2.722 |
| H15 | 0.038 | 0.028 | 0.016 | -0.017 | -1.416 | 0.118 |
| H16 | 0.093 | -0.013 | 0.059 | 0.333 | 2.819 | 0.201 |
| H17 | 0.007 | -0.096 | 0.027 | -1.305 | 2.178 | -0.018 |
| H18 | 0.026 | -0.062 | 0.029 | -0.202 | 2.193 | -1.367 |
| H19 | -1.615 | -4.086 | -0.748 | 1.811 | 1.630 | 0.942 |
| H20 | -0.020 | 0.013 | -0.018 | 4.239 | 0.336 | 1.116 |
| H21 | 0.015 | 0.006 | -0.004 | 3.361 | 1.003 | 2.496 |
| H22 | -0.115 | -0.046 | -0.065 | 3.874 | -0.699 | 2.501 |

COCC(=O)O[C@H](C)Cc1ccc(Cl)cc1

Energy above the relaxed shape: 0.458 eV

| atom | Fx (eV/Å) | Fy (eV/Å) | Fz (eV/Å) | x (Å) | y (Å) | z (Å) |
| --- | --- | --- | --- | --- | --- | --- |
| C1 | -1.321 | 0.505 | 0.246 | -3.011 | 0.649 | -2.517 |
| O2 | 0.680 | -0.419 | 0.482 | -1.872 | 0.914 | -3.291 |
| C3 | 0.351 | 0.373 | -0.178 | -0.726 | 0.416 | -2.654 |
| C4 | -0.506 | -0.151 | 0.312 | -0.236 | 1.261 | -1.485 |
| O5 | 0.376 | -0.211 | -0.115 | -0.763 | 2.262 | -1.075 |
| O6 | -0.280 | 0.005 | -0.913 | 0.850 | 0.665 | -0.937 |
| C7 | -0.824 | 2.179 | 0.624 | 1.405 | 1.266 | 0.221 |
| C8 | 0.753 | -3.050 | 1.370 | 2.427 | 2.384 | -0.167 |
| C9 | 0.056 | 0.425 | 3.145 | 1.980 | 0.158 | 1.025 |
| C10 | -0.203 | -0.476 | -1.083 | 0.938 | -0.841 | 1.489 |
| C11 | 0.347 | 0.459 | 0.343 | 0.129 | -0.602 | 2.580 |
| C12 | -0.387 | -1.065 | 0.293 | -0.885 | -1.460 | 2.959 |
| C13 | -0.164 | -0.191 | -1.091 | -1.058 | -2.629 | 2.234 |
| Cl14 | 0.356 | 0.195 | -0.052 | -2.343 | -3.731 | 2.672 |
| C15 | -1.342 | -0.112 | 1.646 | -0.297 | -2.895 | 1.058 |
| C16 | 1.183 | 1.127 | 0.369 | 0.663 | -1.998 | 0.714 |
| H17 | 0.106 | 0.321 | -0.061 | -3.142 | -0.433 | -2.339 |
| H18 | 0.000 | -0.409 | -0.711 | -2.984 | 1.189 | -1.539 |
| H19 | 0.610 | -0.310 | 0.559 | -3.878 | 1.021 | -3.111 |
| H20 | -0.274 | 0.086 | -0.007 | -0.809 | -0.622 | -2.310 |
| H21 | 0.224 | -0.049 | -0.332 | 0.078 | 0.435 | -3.376 |
| H22 | 0.875 | -0.288 | -0.420 | 0.541 | 1.728 | 0.777 |
| H23 | -0.215 | 0.061 | -0.502 | 2.851 | 2.803 | 0.758 |
| H24 | -0.868 | 1.598 | -1.004 | 1.965 | 3.079 | -0.776 |
| H25 | -0.251 | 0.418 | 0.284 | 3.232 | 1.878 | -0.737 |
| H26 | -0.797 | -0.496 | -1.572 | 2.489 | 0.592 | 1.976 |
| H27 | 1.090 | -0.833 | -0.817 | 2.742 | -0.309 | 0.478 |
| H28 | 0.020 | 0.430 | 0.142 | 0.321 | 0.254 | 3.196 |
| H29 | 0.262 | 0.164 | -0.313 | -1.503 | -1.308 | 3.845 |
| H30 | 0.003 | -0.204 | -0.110 | -0.496 | -3.781 | 0.487 |
| H31 | 0.138 | -0.082 | -0.537 | 1.306 | -2.192 | -0.117 |

CC[C@](O)(OC)[Si](C)(C)C

Energy above the relaxed shape: 0.594 eV

| atom | Fx (eV/Å) | Fy (eV/Å) | Fz (eV/Å) | x (Å) | y (Å) | z (Å) |
| --- | --- | --- | --- | --- | --- | --- |
| C1 | -0.001 | -0.003 | 0.008 | -1.602 | 1.628 | -0.845 |
| C2 | 0.002 | 0.017 | -0.022 | -0.645 | 1.678 | 0.336 |
| C3 | 0.271 | 0.470 | -0.139 | 0.459 | 0.631 | 0.280 |
| O4 | -0.007 | 0.004 | 0.035 | 1.263 | 0.912 | 1.425 |
| O5 | 0.748 | -0.136 | -0.924 | 1.241 | 0.715 | -0.904 |
| C6 | -6.680 | 1.970 | 7.217 | 1.909 | 1.967 | -1.259 |
| Si7 | 0.048 | -0.021 | -0.060 | -0.120 | -1.199 | 0.332 |
| C8 | -0.016 | -0.009 | 0.000 | -0.622 | -1.811 | -1.356 |
| C9 | 0.025 | 0.003 | 0.009 | -1.519 | -1.346 | 1.561 |
| C10 | -0.015 | -0.005 | 0.017 | 1.354 | -2.192 | 0.920 |
| H11 | 0.002 | 0.003 | -0.003 | -2.188 | 0.709 | -0.847 |
| H12 | 0.004 | -0.001 | -0.002 | -2.302 | 2.461 | -0.805 |
| H13 | 0.003 | -0.003 | 0.009 | -1.065 | 1.677 | -1.791 |
| H14 | 0.015 | 0.006 | -0.003 | -0.174 | 2.661 | 0.407 |
| H15 | -0.013 | 0.006 | 0.006 | -1.185 | 1.534 | 1.273 |
| H16 | 0.002 | 0.006 | -0.008 | 1.948 | 0.239 | 1.472 |
| H17 | 4.224 | -1.153 | -4.444 | 2.565 | 1.827 | -1.941 |
| H18 | 0.124 | -0.455 | -1.434 | 2.300 | 2.392 | -0.276 |
| H19 | 1.272 | -0.721 | -0.248 | 1.075 | 2.695 | -1.531 |
| H20 | 0.007 | 0.004 | 0.003 | 0.182 | -1.630 | -2.069 |
| H21 | -0.006 | 0.002 | 0.000 | -0.818 | -2.884 | -1.326 |
| H22 | 0.002 | -0.003 | 0.003 | -1.518 | -1.317 | -1.729 |
| H23 | -0.017 | 0.007 | -0.003 | -2.411 | -0.820 | 1.220 |
| H24 | -0.005 | -0.003 | 0.003 | -1.228 | -0.926 | 2.525 |
| H25 | 0.003 | 0.009 | -0.005 | -1.788 | -2.392 | 1.718 |
| H26 | -0.004 | 0.008 | 0.000 | 1.132 | -3.259 | 0.875 |
| H27 | 0.003 | -0.004 | -0.009 | 1.620 | -1.962 | 1.954 |
| H28 | 0.006 | 0.005 | -0.006 | 2.224 | -2.011 | 0.287 |

C[S@](=O)/C=C\[C@@H](S)C=O

Energy above the relaxed shape: 0.261 eV

| atom | Fx (eV/Å) | Fy (eV/Å) | Fz (eV/Å) | x (Å) | y (Å) | z (Å) |
| --- | --- | --- | --- | --- | --- | --- |
| C1 | 0.047 | 0.023 | 0.071 | -1.770 | -1.458 | 1.159 |
| S2 | -0.125 | -0.535 | -0.274 | 0.024 | -1.505 | 1.296 |
| O3 | 0.019 | 0.008 | -0.345 | 0.448 | -0.237 | 1.946 |
| C4 | 1.613 | 5.831 | 2.160 | 0.336 | -1.467 | -0.485 |
| C5 | -0.808 | -2.086 | 0.251 | 0.883 | -0.339 | -1.062 |
| C6 | -0.091 | -0.171 | 0.103 | 1.202 | 0.989 | -0.431 |
| S7 | -0.011 | -0.024 | -0.007 | 1.999 | 2.158 | -1.575 |
| C8 | -0.042 | -0.025 | -0.020 | -0.009 | 1.709 | 0.130 |
| O9 | 0.033 | 0.011 | 0.013 | -1.138 | 1.512 | -0.246 |
| H10 | -0.009 | -0.003 | -0.009 | -2.059 | -0.532 | 0.669 |
| H11 | -0.025 | 0.012 | -0.011 | -2.153 | -1.505 | 2.176 |
| H12 | 0.003 | 0.005 | -0.011 | -2.098 | -2.329 | 0.595 |
| H13 | -0.654 | -3.168 | -1.918 | 0.150 | -2.312 | -0.979 |
| H14 | 0.051 | 0.115 | -0.030 | 1.089 | -0.433 | -2.122 |
| H15 | -0.003 | -0.002 | 0.010 | 1.916 | 0.877 | 0.383 |
| H16 | 0.000 | -0.006 | 0.003 | 0.934 | 2.320 | -2.371 |
| H17 | 0.002 | 0.015 | 0.014 | 0.231 | 2.480 | 0.876 |

CSC(=O)CCC(=O)OC(F)(F)F

Energy above the relaxed shape: 0.356 eV

| atom | Fx (eV/Å) | Fy (eV/Å) | Fz (eV/Å) | x (Å) | y (Å) | z (Å) |
| --- | --- | --- | --- | --- | --- | --- |
| C1 | 1.734 | 0.278 | 1.844 | -0.055 | -1.277 | -3.665 |
| S2 | -0.588 | 0.123 | -1.631 | -1.397 | -1.138 | -2.448 |
| C3 | -0.529 | -0.387 | 1.402 | -0.501 | -1.029 | -1.008 |
| O4 | 1.321 | 0.093 | -0.113 | 0.693 | -1.077 | -0.934 |
| C5 | 0.259 | 0.881 | -0.972 | -1.371 | -0.949 | 0.254 |
| C6 | -1.327 | 1.608 | 1.287 | -0.522 | -0.580 | 1.430 |
| C7 | 1.300 | -3.215 | 2.453 | -0.002 | 0.859 | 1.299 |
| O8 | -1.313 | 2.408 | -2.571 | -0.275 | 1.667 | 0.527 |
| O9 | -0.470 | -0.512 | 0.453 | 0.952 | 1.066 | 2.295 |
| C10 | -0.147 | -0.783 | -0.522 | 1.571 | 2.277 | 2.360 |
| F11 | 0.651 | 0.079 | 0.529 | 2.411 | 2.205 | 3.356 |
| F12 | 1.001 | 0.226 | -0.749 | 2.202 | 2.515 | 1.242 |
| F13 | -1.023 | 0.850 | 0.509 | 0.760 | 3.271 | 2.558 |
| H14 | -0.386 | 0.511 | -0.310 | 0.508 | -2.204 | -3.442 |
| H15 | -0.923 | -0.794 | -0.013 | 0.672 | -0.423 | -3.559 |
| H16 | -0.634 | -0.099 | -1.049 | -0.459 | -1.281 | -4.636 |
| H17 | -0.386 | -0.665 | -0.040 | -1.839 | -1.893 | 0.428 |
| H18 | 0.059 | -0.218 | 0.274 | -2.144 | -0.197 | 0.050 |
| H19 | 0.624 | -0.386 | 0.033 | 0.289 | -1.248 | 1.601 |
| H20 | 0.778 | 0.004 | -0.813 | -1.175 | -0.588 | 2.354 |

C[Si](C)(C)[C@H]1C=CCC[C@H]1OC(F)(F)F

Energy above the relaxed shape: 0.397 eV

| atom | Fx (eV/Å) | Fy (eV/Å) | Fz (eV/Å) | x (Å) | y (Å) | z (Å) |
| --- | --- | --- | --- | --- | --- | --- |
| C1 | 1.536 | -0.495 | -0.750 | 1.674 | -0.222 | 2.562 |
| Si2 | 0.066 | -0.229 | 0.801 | 1.340 | 0.000 | 0.700 |
| C3 | -0.090 | -0.784 | -1.248 | 2.575 | -1.055 | -0.210 |
| C4 | -0.153 | 0.200 | 0.152 | 1.562 | 1.796 | 0.267 |
| C5 | -0.352 | 0.862 | 0.664 | -0.437 | -0.639 | 0.422 |
| C6 | 0.345 | 0.502 | -2.390 | -1.377 | -0.156 | 1.558 |
| C7 | 0.383 | -0.887 | 0.247 | -2.384 | 0.701 | 1.335 |
| C8 | 0.490 | 1.517 | 0.270 | -2.766 | 1.197 | -0.011 |
| C9 | -1.167 | -0.359 | -1.521 | -1.628 | 1.053 | -1.004 |
| C10 | 1.020 | -0.495 | -0.231 | -1.076 | -0.328 | -0.923 |
| O11 | -0.658 | 2.979 | 2.768 | -0.057 | -0.466 | -2.022 |
| C12 | -0.357 | -2.246 | -1.795 | -0.082 | -1.540 | -2.684 |
| F13 | 0.124 | -0.231 | 0.175 | -0.017 | -2.656 | -1.941 |
| F14 | 0.259 | -0.338 | -0.383 | 0.948 | -1.531 | -3.515 |
| F15 | 0.070 | -0.023 | -0.036 | -1.209 | -1.686 | -3.426 |
| H16 | -0.055 | 0.109 | -0.079 | 1.480 | -1.252 | 2.882 |
| H17 | -0.221 | 0.498 | 0.472 | 1.074 | 0.434 | 3.155 |
| H18 | -1.369 | -0.005 | -0.142 | 2.782 | -0.049 | 2.758 |
| H19 | 0.185 | 0.968 | 0.051 | 2.369 | -2.154 | -0.089 |
| H20 | -0.226 | -0.065 | -0.148 | 3.593 | -0.854 | 0.152 |
| H21 | 0.147 | -0.085 | 1.230 | 2.539 | -0.873 | -1.327 |
| H22 | -0.005 | -0.150 | -0.090 | 0.849 | 2.442 | 0.789 |
| H23 | 0.039 | 0.061 | -0.099 | 1.462 | 1.963 | -0.802 |
| H24 | 0.121 | -0.047 | -0.070 | 2.552 | 2.129 | 0.579 |
| H25 | -0.042 | -0.542 | -0.003 | -0.320 | -1.707 | 0.528 |
| H26 | 0.222 | -0.427 | 1.196 | -1.171 | -0.508 | 2.523 |
| H27 | -0.381 | 0.282 | 0.422 | -3.000 | 0.958 | 2.167 |
| H28 | -0.409 | -0.313 | -0.246 | -3.663 | 0.710 | -0.351 |
| H29 | -0.038 | -0.508 | -0.043 | -3.008 | 2.277 | 0.062 |
| H30 | 0.392 | -0.069 | 0.789 | -2.021 | 1.215 | -2.041 |
| H31 | 0.501 | 0.667 | 0.279 | -0.844 | 1.754 | -0.841 |
| H32 | -0.377 | -0.347 | -0.244 | -1.850 | -1.047 | -1.124 |

[N-]=[N+]=COc1ccccc1

Energy above the relaxed shape: 2.968 eV

| atom | Fx (eV/Å) | Fy (eV/Å) | Fz (eV/Å) | x (Å) | y (Å) | z (Å) |
| --- | --- | --- | --- | --- | --- | --- |
| N1 | -0.048 | -1.199 | -1.604 | 0.670 | -0.372 | 4.034 |
| N2 | -0.284 | 3.945 | 6.651 | 0.703 | -0.998 | 3.043 |
| C3 | -1.626 | -6.899 | -2.084 | 0.771 | -1.536 | 1.958 |
| O4 | 2.757 | 1.526 | -2.449 | 1.346 | -0.932 | 0.964 |
| C5 | -4.237 | 3.877 | -5.098 | 0.597 | -0.277 | 0.087 |
| C6 | -2.008 | -3.319 | 2.125 | -0.803 | -0.033 | 0.158 |
| C7 | 3.453 | -0.278 | 4.447 | -1.684 | 0.478 | -0.910 |
| C8 | -1.586 | 0.178 | -4.863 | -0.997 | 1.182 | -1.810 |
| C9 | -2.178 | -2.455 | 6.786 | 0.346 | 1.007 | -2.159 |
| C10 | 1.898 | -2.992 | 4.672 | 1.114 | 0.415 | -1.204 |
| H11 | 0.345 | 2.434 | -0.035 | 0.554 | -2.685 | 1.908 |
| H12 | 1.873 | 1.219 | -1.784 | -1.453 | -0.544 | 1.040 |
| H13 | -0.711 | 0.045 | -0.454 | -2.699 | 0.579 | -0.618 |
| H14 | -0.032 | 0.732 | -0.077 | -1.616 | 1.568 | -2.611 |
| H15 | 2.578 | 2.998 | -5.036 | 0.850 | 1.426 | -2.853 |
| H16 | -0.193 | 0.189 | -1.194 | 2.206 | 0.372 | -1.114 |

C#CC/C=C/C=C/C=C\B(O)O

Energy above the relaxed shape: 4.980 eV

| atom | Fx (eV/Å) | Fy (eV/Å) | Fz (eV/Å) | x (Å) | y (Å) | z (Å) |
| --- | --- | --- | --- | --- | --- | --- |
| C1 | -1.205 | -1.030 | 3.286 | 3.953 | -1.226 | -4.029 |
| C2 | 1.533 | 0.748 | -4.664 | 3.547 | -1.586 | -2.920 |
| C3 | -1.433 | 5.101 | 4.756 | 3.004 | -2.106 | -1.744 |
| C4 | 0.492 | 0.087 | 1.187 | 1.468 | -1.590 | -1.580 |
| C5 | 1.237 | -1.738 | 2.258 | 0.941 | -0.714 | -0.642 |
| C6 | 5.739 | -5.955 | -9.669 | -0.565 | -0.520 | -0.327 |
| C7 | -6.428 | 4.224 | 4.973 | -0.955 | 0.270 | 0.513 |
| C8 | 8.537 | -7.519 | -9.113 | -2.496 | 0.480 | 0.590 |
| C9 | -8.165 | 6.922 | 8.494 | -3.030 | 1.223 | 1.339 |
| B10 | 5.302 | 0.732 | 1.946 | -2.554 | 1.973 | 2.556 |
| O11 | -5.059 | -6.533 | -12.980 | -1.166 | 2.120 | 3.051 |
| O12 | -2.816 | 2.217 | 2.324 | -3.381 | 2.608 | 3.325 |
| H13 | 0.391 | 0.386 | -0.898 | 4.257 | -0.904 | -4.967 |
| H14 | -1.351 | -2.621 | -2.104 | 3.572 | -1.363 | -0.833 |
| H15 | 0.060 | -0.891 | 0.211 | 3.135 | -3.140 | -1.565 |
| H16 | -0.199 | 0.173 | -0.184 | 0.803 | -2.085 | -2.275 |
| H17 | -1.288 | -0.335 | -2.435 | 1.633 | -0.403 | 0.290 |
| H18 | -0.012 | 0.490 | 1.578 | -1.131 | -0.970 | -1.201 |
| H19 | 0.656 | 0.934 | 1.132 | -0.305 | 0.711 | 1.198 |
| H20 | 0.323 | -0.323 | 0.529 | -3.030 | 0.038 | -0.265 |
| H21 | 0.881 | 0.631 | -0.137 | -4.153 | 1.179 | 1.322 |
| H22 | 3.309 | 5.237 | 10.582 | -0.896 | 2.457 | 3.743 |
| H23 | -0.506 | -0.936 | -1.073 | -2.985 | 3.154 | 4.042 |